**Bonds broken and formed (computed, isolated molecules, 298.15 K, bond dissociation enthalpies in kcal/mol, from a machine-learned potential, ±0.7 kcal/mol)**

C=CC1CCN(Cc2ccccc2)C(=O)C1 + CCl -> C=CC + O=C1CC(Cl)CCN1Cc1ccccc1: ΔH -2.3 kcal/mol
  broken: C-C in C=CC1CCN(Cc2ccccc2)C(=O)C1 100.1, C-Cl in CCl 83.6
  formed: C-C in C=CC 101.1, C-Cl in O=C1CC(Cl)CCN1Cc1ccccc1 84.9